Electron affinities of radicals, computed (isolated molecules, 298.15 K, ±0.02 eV):

radical: anion, electron affinity (eV)
COCCCO[O]: COCCCO[O-], 1.322
Cc1ccc(C(C)O[O])cc1: Cc1ccc(C(C)O[O-])cc1, 1.467
CC(O[O])c1cccs1: CC(O[O-])c1cccs1, 1.498
[O]OCCCC(=O)O: O=C(O)CCCO[O-], 1.512
CSC(C)O[O]: CSC(C)O[O-], 1.592
COC(=O)CCO[O]: COC(=O)CCO[O-], 1.667
CC(O[O])c1ccc(Cl)cc1: CC(O[O-])c1ccc(Cl)cc1, 1.701
CC(O[O])c1ccc(C(F)(F)F)cc1: CC(O[O-])c1ccc(C(F)(F)F)cc1, 1.818
O=C(O)[CH]CCOO: O=C(O)[CH-]CCOO, 1.968
COC(=O)[CH]COO: COC(=O)[CH-]COO, 2.278
[O]C(=O)CCCOO: O=C([O-])CCCOO, 3.934